Calculated positions (bohr) and forces (hartree/bohr, ±0.00018), a distorted molecule. Atoms in the order of the SMILES, hydrogens last

## C=C/C=C/C=C\C=C\c1ccc(N)cc1

Energy above the relaxed shape: 0.0064 hartree

Positions:
C1 3.049 11.738 -2.847
C2 2.463 9.367 -2.172
C3 2.169 7.307 -3.944
C4 1.571 4.927 -3.253
C5 1.299 2.877 -5.029
C6 0.690 0.457 -4.457
C7 0.179 -0.537 -1.970
C8 -0.420 -2.983 -1.582
C9 -0.994 -4.190 0.829
C10 -0.983 -2.905 3.144
C11 -1.558 -4.128 5.381
C12 -2.179 -6.698 5.396
N13 -2.652 -7.948 7.667
C14 -2.187 -8.003 3.107
C15 -1.607 -6.760 0.872
H16 3.333 12.234 -4.809
H17 3.260 13.220 -1.460
H18 2.189 8.919 -0.191
H19 2.457 7.731 -5.932
H20 1.287 4.541 -1.260
H21 1.622 3.345 -6.997
H22 0.562 -0.884 -5.999
H23 0.275 0.745 -0.381
H24 -0.502 -4.217 -3.219
H25 -0.521 -0.915 3.207
H26 -1.529 -3.093 7.145
H27 -3.632 -9.390 7.510
H28 -3.285 -6.827 9.066
H29 -2.645 -9.996 3.078
H30 -1.630 -7.804 -0.885

Forces:
C1 0.0001 -0.0003 0.0000
C2 0.0001 0.0003 0.0002
C3 0.0002 0.0002 -0.0008
C4 -0.0001 -0.0003 0.0006
C5 -0.0001 -0.0001 0.0001
C6 0.0002 0.0006 0.0001
C7 0.0000 -0.0001 -0.0007
C8 -0.0001 -0.0001 0.0009
C9 0.0000 0.0000 -0.0003
C10 -0.0001 0.0004 0.0000
C11 -0.0001 -0.0002 -0.0004
C12 0.0016 0.0012 0.0006
N13 0.0475 0.0753 0.0082
C14 -0.0003 -0.0005 -0.0002
C15 0.0000 0.0004 0.0009
H16 0.0000 -0.0001 -0.0001
H17 -0.0002 -0.0001 0.0001
H18 -0.0001 0.0002 0.0000
H19 0.0000 -0.0001 0.0003
H20 0.0001 0.0002 -0.0004
H21 0.0000 -0.0001 0.0000
H22 0.0000 -0.0002 -0.0002
H23 0.0000 0.0001 0.0003
H24 0.0000 -0.0001 -0.0005
H25 0.0000 -0.0002 0.0000
H26 0.0001 0.0001 0.0001
H27 -0.0502 -0.0770 -0.0082
H28 0.0016 0.0006 -0.0004
H29 0.0001 0.0002 0.0000
H30 -0.0001 -0.0003 -0.0005